Computed geometry and vibrations (isolated molecules, Å, at the energy minimum):

NCN(O)[C@H]1C[C@H]2CCCC[C@]2(C(F)F)S1, C10H18F2N2OS:

Frequencies (harmonic, cm-1): 54, 70, 93, 96, 126, 148, 199, 201, 224, 243, 276, 300, 308, 330, 342, 348, 371, 374, 427, 456, 485, 492, 502, 536, 562, 601, 648, 690, 765, 792, 824, 838, 863, 872, 916, 924, 935, 956, 981, 1015, 1036, 1056, 1074, 1083, 1102, 1117, 1126, 1144, 1156, 1160, 1175, 1180, 1226, 1248, 1258, 1275, 1292, 1304, 1316, 1348, 1354, 1368, 1373, 1374, 1385, 1393, 1400, 1403, 1412, 1417, 1438, 1492, 1497, 1497, 1500, 1506, 1513, 1671, 2991, 3018, 3036, 3043, 3046, 3054, 3063, 3079, 3081, 3098, 3103, 3110, 3113, 3115, 3144, 3518, 3610, 3828
Zero-point energy: 759.1 kJ/mol
Entropy at 298.15 K (vibrations below 60 cm^-1 counted as 60): 517.3 J/(mol K)
Rotational constants (GHz): 0.931, 0.308, 0.288

34
C10H18F2N2OS
H -0.076 1.637 1.076
C 1.271 0.603 -0.181
H 3.107 -4.184 0.177
H -1.689 3.398 0.640
H -3.213 -0.104 0.590
H 2.621 -2.226 2.285
F -1.604 0.125 -2.276
C 1.387 -0.548 0.822
H 1.345 0.209 -1.194
H 4.263 -3.235 0.843
N 2.262 -1.606 0.360
H -2.180 3.762 -1.004
N 3.369 -3.677 1.010
C -2.450 0.674 0.586
H -2.301 0.991 1.621
H 2.092 1.305 -0.036
H -3.808 2.290 0.196
H -0.357 -1.210 -1.482
C -1.835 2.959 -0.351
H 1.406 -3.201 1.432
H 1.839 -0.201 1.750
C -0.489 2.419 -0.840
C 2.372 -2.700 1.335
C -2.907 1.872 -0.256
C -1.117 0.118 0.089
H -3.180 1.538 -1.255
O 1.700 -2.187 -0.830
H -0.549 2.117 -1.884
C -0.081 1.252 0.049
S -0.354 -1.057 1.265
H 0.270 3.201 -0.770
H 2.413 -2.091 -1.465
C -1.261 -0.670 -1.215
F -2.268 -1.574 -1.089

NCN(O)[C@H]1C[C@H]2CCCC[C@@]2(C(F)F)S1, C10H18F2N2OS:

Frequencies (harmonic, cm-1): 42, 62, 77, 110, 133, 146, 178, 193, 220, 230, 257, 266, 295, 301, 344, 374, 396, 450, 466, 490, 499, 525, 538, 554, 582, 598, 647, 672, 710, 804, 815, 842, 861, 889, 903, 925, 961, 984, 1007, 1039, 1041, 1065, 1067, 1080, 1098, 1110, 1122, 1142, 1161, 1173, 1195, 1209, 1232, 1238, 1245, 1284, 1295, 1298, 1314, 1346, 1353, 1369, 1375, 1381, 1390, 1394, 1400, 1406, 1417, 1424, 1461, 1490, 1495, 1499, 1507, 1515, 1532, 1653, 2977, 3022, 3027, 3036, 3053, 3056, 3066, 3069, 3072, 3080, 3086, 3097, 3103, 3118, 3137, 3531, 3555, 3625
Zero-point energy: 758.8 kJ/mol
Entropy at 298.15 K (vibrations below 60 cm^-1 counted as 60): 518.7 J/(mol K)
Rotational constants (GHz): 0.732, 0.350, 0.298

34
C10H18F2N2OS
H 1.720 -0.430 1.760
H 0.898 -4.755 1.506
C 0.487 1.933 0.103
C -1.010 -0.791 0.319
C 0.272 -1.609 0.243
S 1.523 -0.544 -0.640
F 0.421 0.453 -3.297
H -3.133 0.634 -0.671
H 2.680 -2.530 0.907
H 2.191 -3.060 2.527
H 0.507 1.469 1.090
H -1.008 -0.240 1.258
O 1.102 -0.926 2.329
N 0.717 -2.042 1.546
H -2.819 2.956 0.196
H -0.050 2.226 -2.560
H -1.160 -0.459 -1.776
C 0.600 1.383 -2.327
H -0.660 3.494 -0.879
H 2.222 -4.721 0.544
C 0.337 0.817 -0.941
C -0.661 2.942 0.065
H -0.511 3.681 0.853
H -2.038 1.782 1.235
C -2.194 1.168 -0.828
C -1.052 0.150 -0.876
F 1.885 1.818 -2.426
C 1.856 -2.958 1.495
N 1.429 -4.186 0.862
C -2.000 2.237 0.242
H 0.151 -2.513 -0.346
H 1.451 2.421 -0.037
H -2.279 1.655 -1.804
H -1.873 -1.457 0.325

NCN(O)[C@H]1C[C@@H]2CCCC[C@]2(C(F)F)S1, C10H18F2N2OS:

Frequencies (harmonic, cm-1): 48, 80, 96, 101, 120, 152, 167, 200, 209, 230, 242, 275, 292, 316, 350, 358, 387, 430, 445, 459, 474, 509, 521, 562, 580, 608, 685, 705, 722, 797, 818, 849, 860, 882, 907, 929, 947, 980, 988, 1001, 1061, 1069, 1072, 1081, 1103, 1108, 1120, 1130, 1148, 1154, 1168, 1195, 1227, 1241, 1257, 1274, 1292, 1301, 1320, 1330, 1348, 1358, 1374, 1379, 1387, 1390, 1395, 1406, 1430, 1433, 1451, 1484, 1490, 1495, 1505, 1507, 1508, 1655, 3004, 3020, 3026, 3038, 3040, 3049, 3057, 3066, 3075, 3081, 3083, 3088, 3100, 3127, 3144, 3531, 3626, 3730
Zero-point energy: 758.5 kJ/mol
Entropy at 298.15 K (vibrations below 60 cm^-1 counted as 60): 517.8 J/(mol K)
Rotational constants (GHz): 0.764, 0.346, 0.297

34
C10H18F2N2OS
C -1.246 1.874 2.530
C -0.818 0.533 3.107
H -2.339 1.928 2.501
C -0.393 0.971 -1.137
N 3.125 -1.450 -3.310
H -0.273 1.998 -1.484
H 3.427 -0.176 -1.607
H 2.678 -1.770 -1.309
C 2.748 -0.933 -2.010
H 3.802 -2.193 -3.228
O 0.523 -1.323 -2.519
N 1.453 -0.286 -2.162
H -2.419 -0.634 2.284
F -3.029 -1.244 -0.040
S 0.850 -0.793 0.530
H -0.902 2.693 3.162
H 0.402 2.023 1.173
F -1.560 -2.756 0.517
H -2.231 1.046 0.002
H -1.200 0.409 4.121
H -0.985 2.988 0.690
H -0.979 -1.571 2.623
H 1.743 1.068 -0.696
H 3.514 -0.724 -3.895
C -0.932 -0.484 0.768
C -0.691 2.030 1.123
C -1.327 -0.612 2.243
C -1.690 -1.528 -0.048
H 0.272 0.497 3.165
C 0.985 0.326 -0.941
H -1.361 -1.595 -1.082
H 0.926 -1.649 -3.335
C -1.159 0.921 0.180
H -0.912 0.419 -1.916

Fc1cccc2cc(C(F)(F)F)[nH]c12, C9H5F4N:

Frequencies (harmonic, cm-1): 9, 78, 119, 188, 211, 247, 289, 308, 364, 404, 409, 505, 517, 539, 565, 585, 594, 623, 692, 701, 742, 768, 787, 834, 879, 895, 964, 974, 1051, 1073, 1109, 1170, 1182, 1214, 1227, 1271, 1280, 1353, 1355, 1410, 1461, 1486, 1548, 1620, 1640, 1692, 3195, 3209, 3219, 3271, 3679
Zero-point energy: 332.0 kJ/mol
Entropy at 298.15 K (vibrations below 60 cm^-1 counted as 60): 431.7 J/(mol K)
Rotational constants (GHz): 1.538, 0.409, 0.343

19
C9H5F4N
C -1.011 1.875 0.550
C 0.989 -1.150 0.792
H -2.228 3.222 -0.571
F -0.761 -0.297 -2.983
C -0.857 0.422 -1.851
N 0.568 -1.149 -0.518
F 2.148 -2.069 2.582
C -0.201 -0.035 -0.713
C -1.654 2.307 -0.591
H 0.787 -1.840 -1.211
H 0.682 0.184 2.482
H -1.076 2.442 1.468
H -2.086 1.931 -2.689
F 2.983 -2.360 0.612
C 1.839 -2.254 1.303
F 1.225 -3.442 1.195
C 0.505 -0.056 1.449
C -1.581 1.585 -1.800
C -0.270 0.684 0.496

O=C1CCCC[C@H]1CO, C7H12O2:

Frequencies (harmonic, cm-1): 82, 120, 171, 213, 284, 310, 357, 424, 467, 494, 550, 586, 668, 737, 824, 866, 899, 934, 947, 985, 1056, 1078, 1092, 1105, 1121, 1141, 1163, 1218, 1250, 1262, 1288, 1300, 1353, 1362, 1378, 1387, 1395, 1410, 1441, 1475, 1495, 1497, 1507, 1512, 1756, 3010, 3016, 3024, 3028, 3030, 3037, 3079, 3086, 3093, 3094, 3120, 3795
Zero-point energy: 486.7 kJ/mol
Entropy at 298.15 K (vibrations below 60 cm^-1 counted as 60): 378.0 J/(mol K)
Rotational constants (GHz): 2.819, 1.273, 0.953

21
C7H12O2
H 0.400 1.979 1.063
H -1.003 -0.418 -2.069
H 2.764 -1.608 -0.315
C -2.064 -0.082 -0.226
H 2.656 0.868 0.974
H -1.252 1.828 -0.788
H -2.279 -0.632 0.693
C -0.071 1.026 0.819
H -3.016 0.076 -0.732
C 0.214 -1.086 -0.476
H 1.997 -0.651 1.587
O 0.725 -2.177 -0.308
H -0.238 0.502 1.766
H -1.554 -1.917 -1.306
H -2.070 1.833 0.765
C 0.892 0.199 -0.042
C -1.409 1.248 0.125
C -1.144 -0.929 -1.112
C 2.202 -0.077 0.677
H 1.105 0.761 -0.959
O 3.144 -0.742 -0.137

C=Cc1cnc(C(=O)c2ncsc2OC(F)(F)F)cn1, C11H6F3N3O2S:

Frequencies (harmonic, cm-1): 19, 32, 39, 53, 59, 76, 114, 125, 150, 159, 183, 258, 282, 304, 335, 345, 383, 412, 460, 465, 487, 512, 553, 582, 622, 628, 642, 650, 664, 681, 706, 758, 777, 787, 822, 836, 853, 889, 919, 941, 968, 971, 1012, 1033, 1048, 1066, 1207, 1212, 1223, 1239, 1255, 1271, 1310, 1321, 1322, 1332, 1347, 1389, 1451, 1468, 1517, 1566, 1580, 1610, 1679, 1732, 3160, 3173, 3177, 3198, 3230, 3260
Zero-point energy: 430.0 kJ/mol
Entropy at 298.15 K (vibrations below 60 cm^-1 counted as 60): 566.4 J/(mol K)
Rotational constants (GHz): 0.762, 0.149, 0.131

26
C11H6F3N3O2S
C -0.528 -0.121 0.345
H -3.998 2.121 4.776
C 0.135 -0.890 -0.749
N 0.145 0.883 0.909
C 1.964 1.536 -2.672
C -3.582 1.565 3.950
O 2.692 -2.037 -1.835
F 1.493 -2.948 -3.483
N 0.986 1.141 -1.918
C -1.743 1.133 2.361
S 3.176 0.360 -3.022
C -2.367 1.852 3.475
H -4.168 0.769 3.513
H -1.782 2.650 3.913
H 0.069 2.305 2.397
C 2.665 -2.919 -2.875
H -2.310 -1.327 0.314
O -0.140 -2.056 -0.944
N -2.411 0.124 1.782
H 2.039 2.531 -3.081
C -1.796 -0.501 0.786
F 2.940 -4.106 -2.385
C 2.259 -0.769 -2.102
C -0.466 1.495 1.917
F 3.586 -2.610 -3.791
C 1.143 -0.182 -1.581